## Calculated proton affinities (gas phase, 298.15 K, from a machine-learned potential, ±0.02 eV)

### C=CC(OC(=O)CCCO)C1CC1

ion formed                 atom  proton affinity (eV)
C=CC(OC(=[OH+])CCCO)C1CC1  O     9.516
C=CC([OH+]C(=O)CCCO)C1CC1  O     8.891

### OCC1CCSCC1

ion formed      atom  proton affinity (eV)
OCC1CC[SH+]CC1  S     8.934

### CCCSCOC

ion formed   atom  proton affinity (eV)
CCC[SH+]COC  S     8.771
CCCSC[OH+]C  O     8.448

### CCc1ncccc1N(C)C

ion formed           atom  proton affinity (eV)
CCc1[nH+]cccc1N(C)C  N     10.138
CCc1ncccc1[NH+](C)C  N     9.718